## Calculated conformers (isolated molecules, atoms numbered as in the SMILES, hydrogens last, machine-learned potential, ±0.1 kcal/mol)

### COCNc1cccc(F)c1

conformer	shape	ΔE (kcal/mol)
1	C1-O2-C3-N4 -63°; O2-C3-N4-C5 -61°; C3-N4-C5-C6 174°	0.00
2	C1-O2-C3-N4 64°; O2-C3-N4-C5 81°; C3-N4-C5-C6 -22°	0.13
3	C1-O2-C3-N4 -176°; O2-C3-N4-C5 67°; C3-N4-C5-C6 -173°	0.77
4	C1-O2-C3-N4 71°; O2-C3-N4-C5 -85°; C3-N4-C5-C6 146°	0.94

### COc1ccc(/C=C/CSC)cc1

conformer	shape	ΔE (kcal/mol)
1	C1-O2-C3-C4 1°; C5-C6-C7-C8 -15°; C7-C8-C9-S10 -111°; C8-C9-S10-C11 67°	0.00
2	C1-O2-C3-C4 0°; C5-C6-C7-C8 -169°; C7-C8-C9-S10 -109°; C8-C9-S10-C11 -169°	1.60
3	C1-O2-C3-C4 -1°; C5-C6-C7-C8 167°; C7-C8-C9-S10 109°; C8-C9-S10-C11 64°	1.88

### COc1ccc(/C=C\CSC)cc1

conformer	shape	ΔE (kcal/mol)
1	C1-O2-C3-C4 -179°; C5-C6-C7-C8 -132°; C7-C8-C9-S10 110°; C8-C9-S10-C11 -67°	0.00
2	C1-O2-C3-C4 179°; C5-C6-C7-C8 -49°; C7-C8-C9-S10 -111°; C8-C9-S10-C11 68°	0.06
3	C1-O2-C3-C4 0°; C5-C6-C7-C8 -38°; C7-C8-C9-S10 102°; C8-C9-S10-C11 175°	0.29
4	C1-O2-C3-C4 1°; C5-C6-C7-C8 -145°; C7-C8-C9-S10 -102°; C8-C9-S10-C11 -176°	0.37
5	C1-O2-C3-C4 -1°; C5-C6-C7-C8 40°; C7-C8-C9-S10 -100°; C8-C9-S10-C11 -60°	0.73

### C/N=C(/CCC#N)[N+](=O)[O-]

conformer	shape	ΔE (kcal/mol)
1	N2-C3-C4-C5 11°; C3-C4-C5-C6 68°; N2-C3-N8-O9 -51°	0.00
2	N2-C3-C4-C5 -88°; C3-C4-C5-C6 178°; N2-C3-N8-O9 -53°	0.90
3	N2-C3-C4-C5 -95°; C3-C4-C5-C6 58°; N2-C3-N8-O9 -53°	1.22